Computed enthalpies of isomers of C15H24N4O3 (isolated molecules, 298.15 K, ±0.04 eV):

isomer: relative enthalpy (eV)
- CCOC[C@@H]1CNCc2[nH]c(NC(=O)[C@@H]3C[C@H]3CCO)nc21: 0.556
- C[C@@H](Cc1n[nH]nc1C(=O)O)C(=O)[C@@]1(C(C)(C)C)CCCN1: 0.000